Computed geometry (gas phase, Å, at the energy minimum):

14
C2H4N6OS
O 1.0038 2.0689 -0.4302
N -2.4282 0.2840 0.8917
C 0.9186 -0.6477 -0.3599
N 0.9688 -1.8703 0.2652
H 0.8347 3.0092 -0.3446
H -2.0291 1.0448 1.4353
C -0.2145 0.2414 -0.0289
H -2.9436 0.7261 0.1409
S 2.8305 -1.6786 -1.2401
N 1.8737 -0.3813 -1.2295
N 1.9899 -2.5608 -0.1231
N -1.3736 -0.4384 0.2983
N -0.2228 1.5250 -0.0286
H -1.2082 -1.3223 0.7533

Structure: NN/C(=N/O)c1nnsn1

14
C2H4N6OS
C -0.0122 0.1628 0.6077
S -2.6058 -1.6615 -1.4561
N -1.0231 0.1403 -1.6423
C -0.9391 -0.4062 -0.3859
N 1.8321 0.3423 -0.9691
H 0.1792 0.6229 3.5254
N -1.7382 -1.4226 -0.1194
N -1.9187 -0.4587 -2.3590
H 1.7373 1.0851 0.9123
H 1.8852 -0.6695 -0.9808
H 1.3210 0.6416 -1.7877
N 1.1277 0.7878 0.1701
O 0.5649 0.7168 2.6526
N -0.4102 0.1190 1.8322

Structure: NN/C(=N\O)c1nnsn1

19
C5H6N6O2
C 0.7999 2.0049 -2.5620
H -1.6210 -0.5686 2.4072
C -0.1056 -1.0160 1.1230
N -0.8328 -2.3982 2.9332
N 1.4177 1.1043 -3.3073
H 0.7363 3.0033 -2.9694
C -0.3055 0.3052 0.4284
C 0.3368 0.5611 -0.8726
H -0.7782 2.4846 -0.2086
N -1.0644 1.1259 1.0865
N 0.2462 1.7971 -1.3631
O -1.3037 2.3641 0.6210
O 0.8151 -1.7662 0.8356
N -1.0106 -1.2979 2.0823
C 0.9881 -0.4204 -1.6455
H 0.1606 -2.4774 3.1242
N 1.5053 -0.1423 -2.8324
H -1.0794 -3.2316 2.4128
H 1.0951 -1.4321 -1.2932

Structure: NNC(=O)/C(=N/O)c1cnncn1

30
C9H8FN7O4S
O -2.5470 2.3182 -1.2597
C -0.0369 -0.2037 -2.5185
N 2.6914 -0.2794 1.8081
N 0.1361 -1.1045 -3.4945
C 0.3110 -0.0068 2.0700
N 1.3654 -1.6330 -3.3611
O -2.3760 -0.5588 -3.9495
H -0.5270 -1.3912 -4.1969
C -2.0649 -0.2764 2.1534
C -0.8194 -0.5069 2.7106
N 3.9664 -0.6903 2.2303
C 0.1847 0.7388 0.9027
H 3.8265 -1.3863 2.9563
H -3.2156 0.5974 0.5632
F -3.1491 -0.7550 2.7697
N 1.0497 -0.1535 -1.7840
H 1.0376 1.1661 0.4019
C 1.6465 -0.3149 2.6743
H 4.4054 0.1001 2.6875
O -0.0764 2.5804 -1.3602
H 2.5292 -0.3669 0.8180
H -3.1951 0.8879 -2.7777
C -2.2319 0.4273 0.9746
N -1.2021 0.5358 -2.3159
H -0.7169 -1.0642 3.6303
S -1.2306 1.7935 -1.1425
C -2.3495 0.2672 -3.0702
C -1.0824 0.9244 0.3673
O 1.7719 -0.5861 3.8555
N 1.8992 -1.0590 -2.3429

Structure: NNC(=O)c1cc(F)cc(S(=O)(=O)N(C=O)c2nnn[nH]2)c1

19
C7H6N4OS
H -1.8095 -0.4576 -3.5425
C -0.8011 -0.0793 -1.6613
C -0.1486 0.8881 -0.8822
H 0.5144 -1.9233 4.2707
O 0.0169 -2.8052 1.7635
C 0.0008 -0.8169 0.4766
C -1.3018 0.2674 -2.9195
H 1.1859 0.0332 2.5070
N 1.3501 -1.5258 3.8562
N 0.9822 -0.9419 2.6391
C 0.3296 -1.6301 1.6849
H 0.4779 2.9560 -0.8298
N 0.3021 0.4381 0.3419
C -0.5471 2.4193 -2.6467
S -0.8417 -1.5886 -0.8239
N -1.1771 1.4942 -3.4016
C -0.0173 2.1805 -1.3942
H -0.4729 3.4033 -3.0883
H 1.9570 -2.3113 3.6499

Structure: NNC(=O)c1nc2ccncc2s1

18
C4H3BrF3N5O2
H 2.1586 -0.4373 -0.7569
O -1.0318 1.6865 1.2660
N 0.7992 0.7331 -1.7489
H 0.6603 0.1900 -2.5890
Br 1.9092 2.0008 0.9823
F 2.4232 -1.0940 1.5190
F 0.9874 -0.1774 2.8443
H 1.5160 1.4336 -1.9080
F 0.3623 -1.7178 1.4884
C -0.6419 0.7689 0.6013
N 1.1871 -0.1561 -0.7171
N -3.6004 -0.5242 -0.8220
N -1.4603 -1.1761 -0.7824
N -2.9708 0.3299 -0.1687
O -2.6782 -1.5143 -1.2355
C 1.1666 -0.6641 1.6273
C 0.8552 0.3789 0.5378
C -1.6416 -0.0605 -0.1379

Structure: NN[C@@](Br)(C(=O)c1nnon1)C(F)(F)F